# Bond strengths (computed, isolated molecules, 298.15 K, ±0.5 kcal/mol)

## Fc1nc(C(F)F)ns1

bond: radicals formed | bond dissociation enthalpy (kcal/mol)
C-H: F[C](F)c1nsc(F)n1 + hydrogen atom, [H] | 95.5
C-C: Fc1n[c]ns1 + F[CH]F | 104.4
C-F: F[CH]c1nsc(F)n1 + fluorine atom, [F] | 107.1
C-F: fluorine atom, [F] + FC(F)c1n[c]sn1 | 123.6

## Fc1nc(Cl)no1

C-Cl: Fc1n[c]no1 + chlorine atom, [Cl] | 99.0
C-F: fluorine atom, [F] + Clc1n[c]on1 | 130.9